Computed conformers (isolated molecules, atoms numbered as in the SMILES, hydrogens last, from a machine-learned potential, ±0.1 kcal/mol)

**COCOS(C)(=O)=O**

conformer: shape | ΔE (kcal/mol)
- 1: C1-O2-C3-O4 -70°; O2-C3-O4-S5 -83°; C3-O4-S5-C6 84° | 0.00
- 2: C1-O2-C3-O4 75°; O2-C3-O4-S5 -122°; C3-O4-S5-C6 -178° | 1.75
- 3: C1-O2-C3-O4 175°; O2-C3-O4-S5 -75°; C3-O4-S5-C6 90° | 2.35
- 4: C1-O2-C3-O4 -69°; O2-C3-O4-S5 -48°; C3-O4-S5-C6 -44° | 3.89

**CS(=O)(=O)OCB(O)O**

- 1: C1-S2-O5-C6 -78°; S2-O5-C6-B7 -88°; O5-C6-B7-O8 -139°; C6-B7-O8-H15 -176°; C6-B7-O9-H16 6°; hydrogen bond O9-H···O4 1.90 Å | 0.00
- 2: C1-S2-O5-C6 -87°; S2-O5-C6-B7 -96°; O5-C6-B7-O8 -4°; C6-B7-O8-H15 3°; C6-B7-O9-H16 179° | 1.17
- 3: C1-S2-O5-C6 -172°; S2-O5-C6-B7 -91°; O5-C6-B7-O8 -151°; C6-B7-O8-H15 4°; C6-B7-O9-H16 6°; hydrogen bond O9-H···O3 1.90 Å | 2.32
- 4: C1-S2-O5-C6 179°; S2-O5-C6-B7 178°; O5-C6-B7-O8 -4°; C6-B7-O8-H15 -180°; C6-B7-O9-H16 179° | 5.61

**CS(=O)(=O)OCC#N**

- 1: C1-S2-O5-C6 180°; S2-O5-C6-C7 -179° | 0.00
- 2: C1-S2-O5-C6 -163°; S2-O5-C6-C7 95° | 0.77

**CS(=O)(=O)OCC(F)F**

- 1: C1-S2-O5-C6 -179°; S2-O5-C6-C7 -92°; O5-C6-C7-F8 -179° | 0.00
- 2: C1-S2-O5-C6 -95°; S2-O5-C6-C7 121°; O5-C6-C7-F8 -69° | 0.13
- 3: C1-S2-O5-C6 -176°; S2-O5-C6-C7 -171°; O5-C6-C7-F8 176° | 0.56
- 4: C1-S2-O5-C6 107°; S2-O5-C6-C7 -107°; O5-C6-C7-F8 -56° | 0.68
- 5: C1-S2-O5-C6 -139°; S2-O5-C6-C7 -95°; O5-C6-C7-F8 71° | 1.85

**CS(=O)(=O)OCC(N)=O**

- 1: C1-S2-O5-C6 -150°; S2-O5-C6-C7 -93°; O5-C6-C7-N8 15°; C6-C7-N8-H15 174°; hydrogen bond N8-H···O3 2.11 Å | 0.00
- 2: C1-S2-O5-C6 -114°; S2-O5-C6-C7 69°; O5-C6-C7-N8 -159°; C6-C7-N8-H15 24° | 1.45
- 3: C1-S2-O5-C6 -73°; S2-O5-C6-C7 114°; O5-C6-C7-N8 10°; C6-C7-N8-H15 171° | 1.76
- 4: C1-S2-O5-C6 175°; S2-O5-C6-C7 169°; O5-C6-C7-N8 -6°; C6-C7-N8-H15 -179° | 1.88

**CS(=O)(=O)OCF**

- 1: C1-S2-O5-C6 -89°; S2-O5-C6-F7 79° | 0.00
- 2: C1-S2-O5-C6 180°; S2-O5-C6-F7 179° | 4.26